**Bond dissociation enthalpy by substituent, computed (gas phase, 298.15 K, ±2 kJ/mol)**

substituent: molecule; product; bond dissociation enthalpy (kJ/mol)
hydroxymethyl: O=C(NCCO)c1cccc(CO)c1; O=C(N[CH]CO)c1cccc(CO)c1 + [H]; 391.1
amino: Nc1cccc(C(=O)NCCO)c1; Nc1cccc(C(=O)N[CH]CO)c1 + [H]; 389.4
dimethylamino: CN(C)c1cccc(C(=O)NCCO)c1; CN(C)c1cccc(C(=O)N[CH]CO)c1 + [H]; 389.3
chloro: O=C(NCCO)c1cccc(Cl)c1; O=C(N[CH]CO)c1cccc(Cl)c1 + [H]; 391.7
nitro: O=C(NCCO)c1cccc([N+](=O)[O-])c1; O=C(N[CH]CO)c1cccc([N+](=O)[O-])c1 + [H]; 389.4